Computed geometry and vibrations (isolated molecules, Å, at the energy minimum)

Cc1cc(CCO)cc([C@@H](CC(C)C)[C@H](C)S(C)(=O)=O)c1, C17H28O3S

Vibrational wavenumbers, cm⁻¹: 30, 30, 33, 44, 51, 60, 64, 92, 94, 112, 156, 184, 191, 202, 205, 223, 232, 232, 240, 252, 262, 266, 301, 303, 329, 335, 377, 395, 428, 437, 440, 461, 491, 500, 510, 519, 531, 545, 588, 633, 660, 677, 723, 791, 839, 850, 867, 883, 903, 904, 910, 926, 932, 964, 969, 971, 973, 979, 998, 1017, 1032, 1048, 1054, 1064, 1073, 1104, 1105, 1122, 1138, 1160, 1166, 1191, 1192, 1203, 1205, 1242, 1244, 1258, 1294, 1304, 1311, 1324, 1341, 1347, 1356, 1358, 1361, 1378, 1386, 1396, 1403, 1406, 1415, 1419, 1421, 1429, 1460, 1462, 1469, 1479, 1485, 1495, 1497, 1499, 1501, 1506, 1511, 1511, 1516, 1517, 1519, 1652, 1655, 2995, 3016, 3022, 3025, 3028, 3031, 3038, 3040, 3042, 3047, 3062, 3070, 3088, 3095, 3097, 3101, 3105, 3110, 3114, 3126, 3128, 3144, 3152, 3155, 3165, 3167, 3178, 3753
Zero-point energy: 267.6 kcal/mol
Entropy at 298.15 K (vibrations below 60 cm^-1 counted as 60): 681.1 J/(mol K)
Rotational constants (GHz): 0.295, 0.254, 0.184

49
C17H28O3S
C 1.1463 -0.1629 -0.7690
H -0.1067 1.1939 4.8207
H 1.8246 -0.6149 2.1091
H -0.4087 2.6400 3.8560
C 1.5427 -0.0965 3.0250
C 0.0648 0.4247 -0.1290
C 2.1684 -1.6243 -3.2263
H -1.2256 -0.1525 3.0253
H 0.2802 -1.1783 -3.4153
C -0.3660 1.6821 -0.5508
H -1.2089 2.1582 -0.0621
H -1.2739 3.8282 -1.8753
C 2.7625 -0.3245 -2.6816
C -0.7920 0.4762 2.2439
H -2.6222 0.1295 0.0791
H 3.1006 0.2893 -3.5164
H -1.5204 -3.6848 0.2776
C -1.1079 -3.2001 -0.6029
H -3.2071 -0.7089 2.3012
C -2.0942 -0.7520 0.4573
C 1.2874 1.6834 -2.2848
H 2.8925 -2.1106 -3.8787
H -0.0064 3.8628 -3.1030
H 0.9576 1.6849 2.0020
H 1.9639 -2.3106 -2.3968
H -3.8416 -1.8451 1.1112
C -2.9320 -1.4315 1.5371
C 0.2990 1.8293 4.0306
C 0.5392 1.0201 2.7618
O -3.4378 -2.2475 -1.2171
C 0.2481 2.3320 -1.6159
H -0.0755 -2.8992 -0.4517
H -2.3713 -2.2320 2.0222
H 3.6367 -0.5706 -2.0725
H 1.2282 2.2647 4.3972
O -1.4311 -1.1070 -2.1002
H -1.1855 -3.8594 -1.4648
H 1.1276 -0.8299 3.7208
H 2.4539 0.3042 3.4686
O 1.0086 -1.4177 -4.0009
H -0.1294 -1.2465 1.1648
C -0.6870 -0.3321 0.9404
H 1.4872 -1.1409 -0.4454
H -1.4848 1.3103 2.0938
H 1.7320 2.1498 -3.1556
C 1.7452 0.4360 -1.8762
H 0.3163 4.4735 -1.4844
C -0.2066 3.6981 -2.0460
S -2.0913 -1.7910 -1.0230

CN(C)CC(=O)OC[S@@](C)=O, C6H13NO3S

Vibrational wavenumbers, cm⁻¹: 35, 52, 62, 89, 103, 169, 224, 242, 258, 267, 284, 337, 338, 362, 386, 401, 462, 526, 624, 660, 699, 733, 844, 888, 920, 964, 1006, 1018, 1071, 1078, 1083, 1118, 1127, 1177, 1210, 1245, 1281, 1311, 1313, 1329, 1346, 1396, 1449, 1453, 1461, 1472, 1477, 1488, 1496, 1507, 1516, 1521, 1819, 2944, 2949, 2978, 3042, 3070, 3075, 3077, 3081, 3126, 3129, 3148, 3152, 3162
Zero-point energy: 123.8 kcal/mol
Entropy at 298.15 K (vibrations below 60 cm^-1 counted as 60): 474.1 J/(mol K)
Rotational constants (GHz): 1.447, 0.642, 0.551

24
C6H13NO3S
H 1.9186 -1.3706 -1.0763
H 2.5266 -0.1469 2.2627
H 0.3236 1.5897 -1.3555
H 0.0431 1.9529 -3.0870
H 2.4877 -1.8731 1.8412
C -0.3508 2.0447 -2.0783
H -3.1278 0.7778 -0.0652
H 1.0629 -2.5704 -0.0855
C 2.4315 -0.8505 1.4371
O -1.1296 0.8998 0.4615
C -1.2448 -0.3333 1.0209
H -0.0682 -1.8113 1.9512
C 1.0711 -1.5184 -0.4091
H 0.2367 -0.1547 2.5085
N 1.1913 -0.6069 0.7218
H -0.5389 3.0915 -1.8439
H 3.2714 -0.7055 0.7605
H -2.3802 2.4143 -0.0906
O -2.2702 -0.9501 1.0781
H 0.1587 -1.3126 -0.9676
O -1.5492 -0.2881 -2.2538
S -1.9008 1.1392 -2.0650
C 0.0699 -0.7719 1.6230
C -2.2327 1.3544 -0.2887

CCOc1ccc(C(F)F)o1, C7H8F2O2

Vibrational wavenumbers, cm⁻¹: 39, 62, 93, 110, 138, 209, 250, 289, 314, 382, 427, 528, 597, 635, 686, 725, 752, 812, 833, 863, 920, 990, 1012, 1035, 1090, 1105, 1137, 1152, 1192, 1250, 1258, 1306, 1311, 1382, 1394, 1412, 1438, 1455, 1494, 1511, 1532, 1629, 1668, 3028, 3056, 3073, 3100, 3137, 3144, 3272, 3286
Zero-point energy: 90.8 kcal/mol
Entropy at 298.15 K (vibrations below 60 cm^-1 counted as 60): 428.6 J/(mol K)
Rotational constants (GHz): 3.555, 0.476, 0.435

19
C7H8F2O2
H -2.1268 -1.6374 2.8092
O -0.5899 0.2909 -1.2155
H 1.7736 0.6042 1.0320
H -1.2672 -3.0052 2.0912
H 2.1750 2.0423 -1.2793
C -0.0472 0.0085 -0.0166
C 0.2858 1.1461 -1.8342
C -0.2116 -1.1424 1.9815
F 0.7202 2.6006 -3.5708
H 0.7704 -1.5925 1.8196
H -0.0808 -0.2202 2.5521
C -0.1036 1.5956 -3.1888
H -0.7502 -2.3575 3.6529
C 1.3477 1.3992 -1.0395
C 1.1389 0.6497 0.1674
H -1.1346 1.9420 -3.2478
F 0.0353 0.5926 -4.1001
C -1.1494 -2.0950 2.6748
O -0.7856 -0.8214 0.7118

CN(C)[C@@H]1CC(=O)N(Br)C1, C6H11BrN2O

Vibrational wavenumbers, cm⁻¹: 71, 80, 125, 159, 186, 219, 250, 265, 283, 327, 367, 462, 498, 545, 584, 622, 726, 858, 925, 939, 953, 1068, 1076, 1088, 1104, 1134, 1176, 1177, 1201, 1238, 1252, 1262, 1280, 1315, 1362, 1370, 1407, 1444, 1467, 1478, 1498, 1502, 1511, 1519, 1534, 1798, 2926, 2944, 2950, 3028, 3061, 3089, 3093, 3117, 3134, 3138, 3142
Zero-point energy: 109.1 kcal/mol
Entropy at 298.15 K (vibrations below 60 cm^-1 counted as 60): 428.9 J/(mol K)
Rotational constants (GHz): 2.071, 0.476, 0.395

21
C6H11BrN2O
C 0.3126 -0.0496 0.0858
C -0.4853 2.1886 0.3008
C -1.3906 0.4763 1.6766
H 0.3042 2.4464 1.0236
C -0.0298 -1.5469 0.1066
H 1.1073 0.1284 0.8297
H -1.3629 2.7921 0.5219
H -0.6509 0.6256 2.4783
C 0.8859 0.1596 -1.3157
Br 1.0313 -3.8912 -1.1257
O 2.0621 -1.4659 -2.7239
H -1.0381 -1.7142 -0.2830
N -0.8453 0.7804 0.3626
H -0.1377 2.4470 -0.6964
H 0.0882 0.4315 -2.0100
H 1.6748 0.9033 -1.3808
N 0.9852 -2.0874 -0.7818
C 1.4108 -1.1987 -1.7458
H 0.0582 -1.9974 1.0922
H -2.2413 1.1258 1.8703
H -1.7388 -0.5537 1.7149

O=N[C@@H](Cc1ccccc1)C(=O)O, C9H9NO3

Vibrational wavenumbers, cm⁻¹: 29, 35, 67, 74, 94, 184, 206, 266, 290, 358, 412, 435, 512, 570, 593, 627, 630, 695, 714, 727, 763, 813, 836, 862, 883, 935, 987, 991, 1007, 1019, 1051, 1095, 1122, 1152, 1174, 1201, 1206, 1227, 1235, 1309, 1332, 1356, 1368, 1419, 1483, 1490, 1534, 1604, 1633, 1655, 1817, 3070, 3082, 3126, 3166, 3181, 3189, 3198, 3208, 3761
Zero-point energy: 105.9 kcal/mol
Entropy at 298.15 K (vibrations below 60 cm^-1 counted as 60): 456.7 J/(mol K)
Rotational constants (GHz): 1.428, 0.515, 0.452

22
C9H9NO3
O 0.6710 3.7418 0.9436
N -0.2174 3.4289 0.2002
C 1.3208 -0.7226 -0.9926
H 0.6190 1.1899 1.7171
C -0.0022 -1.2726 0.9346
C -0.2876 1.9345 -0.0649
H 1.7121 -2.3287 -2.3577
H 0.4453 -3.9958 -1.0361
H 1.8821 0.0014 -1.5705
C 0.7065 -0.3260 0.1960
C 0.7713 1.1111 0.6422
O -2.0085 1.2857 1.4812
C -1.6926 1.5458 0.3517
C -0.0954 -2.5886 0.4932
H -0.4860 -0.9726 1.8545
C 1.2277 -2.0362 -1.4367
H -0.2199 1.8609 -1.1511
C 0.5170 -2.9734 -0.6939
H 1.7473 1.5390 0.4154
H -3.4175 1.3339 -0.3234
O -2.5474 1.5560 -0.6806
H -0.6455 -3.3124 1.0781

C=C(C)c1ccc(-c2ccc(Cl)cc2)s1, C13H11ClS

Vibrational wavenumbers, cm⁻¹: 34, 40, 54, 70, 116, 182, 212, 214, 225, 282, 337, 361, 389, 414, 443, 464, 491, 512, 561, 586, 594, 640, 692, 720, 723, 749, 759, 816, 838, 846, 895, 898, 931, 964, 975, 981, 1017, 1034, 1069, 1070, 1110, 1122, 1125, 1200, 1234, 1278, 1298, 1327, 1342, 1357, 1413, 1432, 1448, 1489, 1500, 1508, 1535, 1580, 1612, 1644, 1676, 3038, 3101, 3136, 3149, 3184, 3193, 3209, 3213, 3214, 3225, 3239
Zero-point energy: 124.8 kcal/mol
Entropy at 298.15 K (vibrations below 60 cm^-1 counted as 60): 494.2 J/(mol K)
Rotational constants (GHz): 2.054, 0.179, 0.166

26
C13H11ClS
C -3.5468 -1.3087 -1.5869
C -3.2290 -1.9623 -2.7693
H -0.0590 2.9301 2.5399
H 1.3884 3.5354 3.5132
H -4.5789 -1.2143 -1.2842
H 3.0147 -0.2617 0.8395
H -1.6800 -2.5995 -4.1051
H -2.7722 -0.3031 0.1318
C 1.2746 0.9518 1.2438
C 1.7744 1.9097 2.2289
C -2.5254 -0.7933 -0.8004
C 0.9897 2.8406 2.7887
H 3.8576 1.9385 1.7067
H 3.4963 2.5435 3.3278
H 1.5647 -1.6697 -0.8232
S -0.3582 0.9721 0.6811
C 3.2287 1.7953 2.5860
C -0.1041 -0.3824 -0.3576
H 3.4540 0.8094 2.9935
H 0.1297 -1.6518 -2.7157
C -0.8966 -1.5716 -2.3862
C -1.1871 -0.9176 -1.1843
Cl -4.4952 -2.6129 -3.7529
C 1.9743 -0.0610 0.6347
C -1.9079 -2.0984 -3.1762
C 1.1931 -0.8180 -0.2736